Electron affinities of radicals (computed, isolated molecules, 298.15 K, from a machine-learned potential, ±0.4 kcal/mol):

| radical | anion | electron affinity (kcal/mol) |
| --- | --- | --- |
| [O]C(=O)OCC1CCC1 | O=C([O-])OCC1CCC1 | 84.9 |
| [O]C(=O)OCCCl | O=C([O-])OCCCl | 92.5 |
| [O]C(=O)OCF | O=C([O-])OCF | 94.7 |
| [O]C(=O)OCC(F)F | O=C([O-])OCC(F)F | 95.8 |